**Proton affinities, computed (gas phase, 298.15 K, ±0.5 kcal/mol)**

**C=CC(Cl)OC=CC(N)=O**

ion formed: atom | proton affinity (kcal/mol)
C=CC(Cl)OC=CC(N)=[OH+]: O | 219.7

**CN(C)C1CCCC1CO**

C[NH+](C)C1CCCC1CO: N | 239.1

**C#Cc1ncnn1C#N**

C#Cc1[nH+]cnn1C#N: N | 198.9
C#Cc1nc[nH+]n1C#N: N | 187.5
C#Cc1ncnn1C#[NH+]: N | 179.6

**Cc1nc(C=O)cs1**

Cc1nc(C=[OH+])cs1: O | 204.6

**O=C(NCO)NCS**

OCNC(=[OH+])NCS: O | 214.2

**CC(=O)COC(=O)NCCO**

CC(=O)COC(=[OH+])NCCO: O | 219.1

**CC(C)(C)c1nc2ccc(S(C)(=O)=O)cc2[nH]1**

CC(C)(C)c1[nH]c2cc(S(C)(=O)=O)ccc2[nH+]1: N | 227.6
CC(C)(C)c1nc2ccc(S(C)(=O)=[OH+])cc2[nH]1: O | 204.4